## Enthalpies of homolysis of C#CC12CCNCCC1C(C(=O)Oc1nccs1)NCC2, computed (isolated molecules, 298.15 K, some bonds left out, from a machine-learned potential, ±0.7 kcal/mol)

bond,radicals formed,enthalpy of homolysis (kcal/mol)
C-H,[C]#CC12CCNCCC1C(C(=O)Oc1nccs1)NCC2 + [H] (hydrogen atom),130.8
C-C,[C]#C + O=C(Oc1nccs1)C1NCC[C]2CCNCCC21,121.1
C-H,C#CC12CCNCCC1C(C(=O)Oc1nc[c]s1)NCC2 + [H] (hydrogen atom),119.2
C-H,C#CC12CCNCCC1C(C(=O)Oc1n[c]cs1)NCC2 + [H] (hydrogen atom),115.3
C-H,C#CC12[CH]CNC(C(=O)Oc3nccs3)C1CCNCC2 + [H] (hydrogen atom),101.9
C-H,C#CC12CCNC[CH]C1C(C(=O)Oc1nccs1)NCC2 + [H] (hydrogen atom),98.3
C-H,C#CC12[CH]CNCCC1C(C(=O)Oc1nccs1)NCC2 + [H] (hydrogen atom),97.0
C-H,C#CC12C[CH]NC(C(=O)Oc3nccs3)C1CCNCC2 + [H] (hydrogen atom),96.4
N-H,C#CC12CC[N]CCC1C(C(=O)Oc1nccs1)NCC2 + [H] (hydrogen atom),96.0
C-H,C#CC12CCNCC[C]1C(C(=O)Oc1nccs1)NCC2 + [H] (hydrogen atom),95.0
N-H,C#CC12CC[N]C(C(=O)Oc3nccs3)C1CCNCC2 + [H] (hydrogen atom),94.3
C-H,C#CC12CCN[CH]CC1C(C(=O)Oc1nccs1)NCC2 + [H] (hydrogen atom),91.0
C-H,C#CC12C[CH]NCCC1C(C(=O)Oc1nccs1)NCC2 + [H] (hydrogen atom),89.7
C-H,C#CC12CCNCCC1[C](C(=O)Oc1nccs1)NCC2 + [H] (hydrogen atom),76.6
C-O,C#CC12CCNCCC1C([C]=O)NCC2 + [O]c1nccs1,64.9